**Calculated tautomeric equilibria (gas phase, 298.15 K, from a machine-learned potential, ±0.016 eV)**

| tautomer A | tautomer B | ΔH (A to B) (eV) | ΔG (A to B) (eV) |
| --- | --- | --- | --- |
| C#CC=C(O)OC(=C)O | C#CCC(=O)OC(C)=O | -1.584 | -1.603 |
| C#CCC(=O)OC(=C)O | C#CCC(=O)OC(C)=O | -0.839 | -0.870 |
| C#CC=C(O)OC(C)=O | C#CCC(=O)OC(C)=O | -0.541 | -0.552 |
| C#CCCC(O)=C(C)C | C#CCCC(=O)C(C)C | -0.475 | -0.471 |
| C#CCC=C(O)C(C)C | C#CCCC(=O)C(C)C | -0.446 | -0.479 |
| C#CCCC(O)=CO | C#CCCC(=O)CO | -0.379 | -0.423 |
| C#CCCC(O)C=O | C#CCCC(=O)CO | -0.146 | -0.174 |
| C#CCC=C(O)CO | C#CCCC(=O)CO | -0.527 | -0.545 |
| C#CCC=C(O)Cl | C#CCCC(=O)Cl | -0.856 | -0.850 |
| C=C(C)C=C(O)OC | C=C(C)CC(=O)OC | -0.965 | -0.986 |
| C=C(C)C=CO | C=C(C)CC=O | -0.184 | -0.227 |